Geometry and vibrations, computed (isolated molecules, Å, at the energy minimum)

O[C@@]12CCC[C@@H](CO[C@@H]3CCC[C@@H]4CCCC[C@H]43)[C@H]1CCS2, C19H32O2S:

Frequencies (harmonic, cm-1): 11, 25, 44, 70, 90, 103, 130, 134, 146, 166, 184, 189, 233, 253, 273, 278, 288, 309, 316, 344, 353, 387, 391, 412, 419, 424, 440, 456, 492, 513, 515, 532, 554, 577, 596, 656, 686, 745, 797, 810, 831, 840, 852, 852, 858, 866, 868, 890, 913, 926, 934, 953, 963, 978, 990, 1002, 1009, 1021, 1026, 1036, 1050, 1057, 1073, 1075, 1080, 1100, 1105, 1109, 1121, 1130, 1138, 1150, 1167, 1171, 1173, 1188, 1189, 1203, 1218, 1224, 1247, 1250, 1263, 1267, 1274, 1281, 1286, 1299, 1312, 1318, 1322, 1324, 1334, 1337, 1348, 1353, 1369, 1370, 1373, 1376, 1379, 1381, 1384, 1388, 1392, 1394, 1394, 1398, 1407, 1411, 1448, 1484, 1485, 1487, 1491, 1492, 1492, 1494, 1496, 1500, 1503, 1504, 1508, 1530, 2931, 2968, 2985, 2991, 3004, 3006, 3006, 3012, 3015, 3016, 3019, 3020, 3026, 3030, 3040, 3049, 3059, 3060, 3065, 3070, 3072, 3075, 3077, 3083, 3086, 3095, 3098, 3099, 3104, 3113, 3134, 3829
Zero-point energy: 1286.3 kJ/mol
Entropy at 298.15 K (vibrations below 60 cm^-1 counted as 60): 619.0 J/(mol K)
Rotational constants (GHz): 0.599, 0.108, 0.104

54
C19H32O2S
H -0.2701 0.1474 1.6844
O 0.2211 -0.0876 -0.3039
C 0.1803 -2.4291 2.6397
C 0.4674 -1.8409 1.2551
H 0.7230 4.5384 -3.7707
H 0.9002 2.8707 -4.2923
H -2.3282 0.8788 -0.1958
C -1.3003 3.0707 -2.6614
H -2.9150 -2.3820 3.1126
H 0.4453 -2.5387 -0.7831
H -1.0815 -4.4737 -0.4315
H 0.5031 0.9874 -2.6242
C -1.1708 -3.1386 2.7304
C -2.1629 2.5873 -1.5041
H -1.4433 2.4087 -3.5224
H 3.1298 3.8817 -3.9273
C 1.0505 3.5484 -3.4447
H 4.0271 2.2353 -2.2687
C 0.3094 -2.9584 0.2129
H 1.2106 -1.0564 3.9836
C -0.2429 1.2063 -0.6519
H -2.2502 -4.7330 1.7701
C -0.3410 -0.6057 0.8896
C 0.1764 3.0776 -2.2862
H -0.5515 -1.8872 5.8788
O -2.2059 -2.1785 2.4987
H -0.5165 -0.7390 3.7747
S -1.2416 -3.7212 4.4526
H 2.9090 1.4804 -3.3906
H -2.0798 3.2947 -0.6733
H 2.4195 0.7359 -1.0810
H 0.8054 -2.9258 5.4219
H -0.5147 -5.0105 1.9298
H -1.3944 -0.8471 0.7556
H -1.8472 -2.9808 0.0747
C 0.2330 -1.5236 3.8614
H -3.2149 2.5628 -1.7913
C -0.0892 -2.4255 5.0562
H -0.1010 1.8763 0.2126
C -1.2710 -4.2559 1.7043
H 0.3112 3.7827 -1.4534
H -1.8539 0.4774 -1.8424
H 2.6879 4.3119 -2.2837
C 2.1105 1.7258 -1.4132
H 2.2370 2.4045 -0.5615
C 2.9793 2.2028 -2.5714
C 2.5280 3.5698 -3.0721
H 0.9276 -3.2174 2.7870
H 1.1089 -3.6896 0.3672
C 0.6332 1.6986 -1.7968
H -1.6047 4.0713 -2.9769
H 1.5134 -1.5192 1.2507
C -1.0380 -3.6741 0.3089
C -1.7172 1.2061 -1.0377

O[C@@]12CCC[C@H](CO[C@@H]3CCC[C@H]4CCCC[C@@H]43)[C@@H]1CCS2, C19H32O2S:

Frequencies (harmonic, cm-1): 5, 30, 36, 62, 70, 84, 101, 150, 171, 192, 203, 213, 217, 258, 261, 271, 285, 315, 329, 350, 356, 371, 400, 405, 421, 436, 472, 478, 493, 503, 527, 551, 573, 587, 631, 664, 700, 714, 742, 796, 826, 832, 840, 854, 867, 890, 890, 902, 909, 915, 927, 940, 954, 973, 1007, 1011, 1013, 1018, 1034, 1036, 1045, 1054, 1060, 1078, 1082, 1096, 1109, 1119, 1129, 1136, 1138, 1148, 1157, 1170, 1172, 1185, 1200, 1206, 1211, 1214, 1245, 1255, 1266, 1271, 1282, 1289, 1292, 1294, 1316, 1318, 1322, 1328, 1332, 1334, 1347, 1353, 1364, 1368, 1370, 1374, 1375, 1381, 1385, 1388, 1391, 1395, 1398, 1400, 1403, 1410, 1436, 1484, 1485, 1489, 1492, 1493, 1495, 1495, 1501, 1501, 1505, 1515, 1516, 1523, 2964, 2972, 2994, 2999, 3006, 3019, 3022, 3026, 3028, 3032, 3032, 3034, 3034, 3036, 3042, 3046, 3048, 3050, 3054, 3058, 3065, 3071, 3078, 3082, 3084, 3085, 3095, 3097, 3099, 3100, 3123, 3814
Zero-point energy: 1287.4 kJ/mol
Entropy at 298.15 K (vibrations below 60 cm^-1 counted as 60): 618.9 J/(mol K)
Rotational constants (GHz): 0.441, 0.144, 0.139

54
C19H32O2S
C -2.0966 2.5126 3.3794
C 2.0793 -2.7844 -2.4831
H 3.9126 -3.7085 -1.7934
C 0.1820 1.1143 -2.7572
C -1.6563 0.0413 3.2374
H -1.3011 -0.2570 -2.0267
H -0.8239 -0.5299 1.3629
C -1.5464 1.2942 4.1017
C 3.0486 -0.5379 -0.7195
H 0.6661 -1.2141 -4.1497
H -1.4086 0.0484 -3.7545
H 2.1516 -2.8481 -3.5719
H 0.7528 1.2915 -3.6731
H 2.5918 -0.1311 -2.7936
H 0.4597 2.7047 0.0353
C 0.1445 -1.3437 -3.1945
C 1.1918 -1.5837 -2.1087
C -1.2721 2.8232 2.1201
H -0.4824 -2.2326 -3.3003
H 0.6696 -1.8030 -1.1720
H -1.0878 2.0200 -0.4800
H 2.6172 -0.1518 0.2033
H -1.9182 3.2588 1.3539
C -0.5657 1.5808 1.5573
H -4.6199 -0.7316 1.3228
H -3.1973 -1.7772 1.2064
H -0.4119 2.0121 -2.5802
O -0.6918 -0.8541 3.7620
H 3.9439 0.0522 -0.9295
O 0.4938 0.6843 -0.3813
C -2.7352 0.3280 0.9773
H -0.4879 1.4347 4.3314
H 1.8149 1.7796 -1.5081
C -0.1847 1.8184 0.1094
C 1.1694 0.8962 -1.6163
H -3.1378 2.3172 3.1174
C -0.7086 -0.1096 -2.9328
C 3.4395 -2.0068 -0.5314
H -0.8870 -1.7295 3.4171
H 0.3620 1.4178 2.1131
H 4.3984 -2.0745 -0.0175
C -3.5604 -0.8105 1.5549
S -3.3498 -0.6667 3.3496
H -2.1012 3.3728 4.0474
H -0.5151 3.5761 2.3459
H 4.1472 -2.1455 -2.5450
H -2.5783 0.1933 -0.0943
C -1.4081 0.3181 1.7298
C 2.0415 -0.3323 -1.8663
H -2.0603 1.1224 5.0472
H -3.2640 1.2708 1.1254
H 2.7070 -2.5092 0.1057
H 1.5864 -3.7015 -2.1530
C 3.4868 -2.7088 -1.8801

O[C@@]12CCC[C@@H]1C[C@@H](Cl)O2, C7H11ClO2:

Frequencies (harmonic, cm-1): 86, 119, 202, 237, 330, 362, 389, 419, 453, 493, 574, 598, 610, 648, 742, 795, 832, 883, 922, 925, 955, 983, 1004, 1012, 1068, 1103, 1123, 1135, 1151, 1172, 1221, 1245, 1268, 1272, 1291, 1321, 1326, 1342, 1354, 1364, 1372, 1436, 1483, 1486, 1500, 1514, 3046, 3051, 3052, 3071, 3100, 3105, 3115, 3137, 3143, 3165, 3781
Zero-point energy: 465.9 kJ/mol
Entropy at 298.15 K (vibrations below 60 cm^-1 counted as 60): 382.1 J/(mol K)
Rotational constants (GHz): 2.237, 0.908, 0.798

21
C7H11ClO2
C 0.4727 -0.1300 0.8633
H -0.9539 -1.6353 0.1899
H 0.9645 1.1848 -1.5426
C 0.2830 -0.8722 -1.4578
C -0.5370 -0.6994 -0.1750
H 0.7439 -1.8610 -1.4719
O 0.6907 -0.9207 1.9857
H -0.3266 -0.7762 -2.3559
H -0.1369 -0.9707 2.4763
H 2.3071 0.9585 0.5206
H 2.4020 -0.7935 0.2885
H -1.4030 1.0606 -1.0998
H -2.6247 -0.0107 -0.3914
C -1.4237 1.1515 1.0128
H -1.7941 2.1687 1.0409
C 1.7838 0.0900 0.1289
C 1.3758 0.1942 -1.3381
Cl -2.3382 0.3003 2.3680
H 2.2045 0.0335 -2.0244
O -0.0713 1.1478 1.2553
C -1.6186 0.3799 -0.2732

O[C@@]12CCC[C@H]1C[C@H](Cl)O2, C7H11ClO2:

Frequencies (harmonic, cm-1): 65, 131, 173, 254, 278, 287, 324, 382, 439, 504, 563, 612, 641, 708, 743, 764, 807, 876, 906, 949, 956, 975, 1004, 1018, 1041, 1066, 1128, 1151, 1170, 1193, 1208, 1249, 1258, 1278, 1288, 1304, 1320, 1340, 1340, 1354, 1424, 1431, 1488, 1492, 1502, 1518, 3035, 3069, 3076, 3083, 3087, 3113, 3127, 3139, 3143, 3157, 3832
Zero-point energy: 465.1 kJ/mol
Entropy at 298.15 K (vibrations below 60 cm^-1 counted as 60): 389.2 J/(mol K)
Rotational constants (GHz): 2.286, 0.798, 0.771

21
C7H11ClO2
H -0.4200 2.6824 -0.6363
H 2.1525 -1.6890 -1.0150
H -1.7827 2.0585 1.6877
H 0.6297 -2.5172 -1.2727
O -0.5411 0.4241 1.7480
H 0.3904 -2.3913 1.0950
H 1.1988 0.9184 -0.0380
C 0.2348 0.5774 -0.4275
C -0.8338 1.7273 1.2820
H -1.7224 1.4676 -0.6738
C -0.2961 -0.3760 0.6127
C -0.7478 1.7195 -0.2590
C 1.0769 -1.6122 -0.8690
O -1.5237 -0.9005 0.1406
H 1.2096 0.0605 -2.3163
H 1.6165 -1.1219 1.2154
H -1.8614 -1.4849 0.8237
Cl 0.3834 2.8682 1.9692
H -0.4182 -0.5963 -2.1200
C 0.5036 -0.3496 -1.5981
C 0.7511 -1.4649 0.6516

O[C@@]12CCC[C@@H]1CCC[C@@H]2SCc1ccccc1, C16H22OS:

Frequencies (harmonic, cm-1): 28, 38, 50, 67, 86, 102, 150, 184, 195, 245, 276, 301, 313, 340, 342, 368, 411, 428, 449, 466, 478, 485, 543, 568, 627, 634, 696, 706, 712, 750, 774, 787, 788, 823, 839, 859, 880, 885, 901, 906, 933, 937, 963, 983, 988, 1005, 1015, 1018, 1023, 1049, 1061, 1078, 1090, 1096, 1108, 1131, 1157, 1164, 1172, 1180, 1198, 1206, 1224, 1230, 1245, 1266, 1269, 1277, 1290, 1301, 1306, 1331, 1335, 1339, 1347, 1361, 1363, 1370, 1378, 1392, 1408, 1471, 1484, 1489, 1491, 1492, 1494, 1507, 1519, 1532, 1632, 1652, 3015, 3020, 3034, 3044, 3050, 3056, 3056, 3058, 3071, 3074, 3079, 3095, 3097, 3110, 3112, 3125, 3169, 3175, 3187, 3196, 3208, 3755
Zero-point energy: 918.8 kJ/mol
Entropy at 298.15 K (vibrations below 60 cm^-1 counted as 60): 540.7 J/(mol K)
Rotational constants (GHz): 0.798, 0.240, 0.212

40
C16H22OS
C 0.0572 0.3436 -1.0347
H 3.9400 -2.6585 -2.8925
H -0.8149 0.5241 -1.6683
H 0.2132 -2.7829 1.6226
H -0.8157 2.9519 -0.7999
H 4.2670 -1.9495 -0.5437
H 0.6315 3.6197 -0.0751
C -1.4787 3.1899 1.7723
H 0.6439 -0.4366 -1.5194
H 1.7400 -3.5338 -3.6163
C -2.5393 1.2970 0.5912
H -1.7290 -0.3754 2.4568
C 1.0098 -2.8949 -0.3628
H -3.5983 2.6868 1.9091
S -1.4067 -1.6674 0.2422
H -0.1316 -3.6590 -2.0108
C 3.1250 -2.7265 -2.1862
C -0.4160 2.2498 1.1982
C 0.8698 1.6257 -0.8882
C 2.2542 -2.4154 0.0381
C 3.3079 -2.3278 -0.8686
C 0.8371 -3.2997 -1.6879
H 2.4001 -2.1055 1.0654
H -2.5291 1.3104 -0.4990
C -1.1581 0.9115 1.1355
H -0.6741 -3.8704 0.5511
O -1.2838 0.4795 2.4889
H -1.2635 4.2315 1.5322
H 0.4463 2.1467 1.8610
H -3.1480 3.3774 0.3660
C 1.8863 -3.2188 -2.5925
C 0.0533 2.7002 -0.1834
C -2.8129 2.7080 1.1570
H -1.5092 3.0935 2.8552
H 1.1965 1.9741 -1.8690
H 0.4796 -0.4071 0.9308
C -0.1385 -2.9227 0.6011
H -3.2856 0.5650 0.8982
H 1.7738 1.4131 -0.3088
C -0.3994 -0.1476 0.3342

O[C@@]12CCC[C@H]1CCC[C@H]2SCc1ccccc1, C16H22OS:

Frequencies (harmonic, cm-1): 16, 36, 47, 88, 108, 120, 155, 181, 191, 230, 280, 301, 316, 322, 342, 360, 410, 428, 434, 457, 478, 488, 556, 573, 611, 627, 674, 706, 713, 744, 776, 789, 795, 824, 859, 865, 873, 892, 894, 916, 923, 935, 971, 987, 988, 1006, 1018, 1024, 1031, 1049, 1059, 1076, 1090, 1097, 1110, 1137, 1161, 1163, 1173, 1184, 1198, 1209, 1215, 1228, 1249, 1261, 1268, 1273, 1291, 1299, 1322, 1329, 1335, 1339, 1350, 1360, 1362, 1376, 1384, 1404, 1416, 1470, 1484, 1488, 1490, 1492, 1495, 1501, 1516, 1532, 1633, 1652, 2993, 3016, 3036, 3039, 3041, 3047, 3060, 3062, 3072, 3076, 3088, 3091, 3095, 3104, 3121, 3124, 3170, 3177, 3187, 3196, 3208, 3756
Zero-point energy: 919.0 kJ/mol
Entropy at 298.15 K (vibrations below 60 cm^-1 counted as 60): 536.7 J/(mol K)
Rotational constants (GHz): 0.638, 0.246, 0.240

40
C16H22OS
C 0.8443 1.1555 1.8969
H 1.8781 0.2658 -0.4702
C 1.6569 1.3255 -0.3222
C 2.7205 1.9852 0.5830
H -2.2629 0.6273 3.2612
C -0.8094 0.5600 0.1045
C -1.7606 -2.2191 -2.4452
H 1.5839 1.7986 -1.3016
C 0.3648 1.4629 0.4775
C -0.2525 1.3614 2.9218
H 1.4147 -4.0818 -1.2855
H 1.5223 -1.6766 -1.8353
C -1.9318 0.7066 1.1379
C 0.5233 -3.5650 -1.6123
C -1.4384 0.4666 2.5653
S -1.5067 0.9606 -1.5268
C -0.6788 -4.2501 -1.7255
H -0.4741 -0.4802 0.0701
H 1.8704 2.9989 2.3183
H -2.6525 -1.6894 -2.7535
H -2.7319 0.0089 0.8902
C 2.1224 1.9843 2.0125
H 2.9186 3.0029 0.2551
O -0.0491 2.8274 0.4710
C -1.8214 -3.5729 -2.1471
C -0.5558 -1.5219 -2.3357
H -0.9018 0.1574 -3.6291
H -1.1378 -0.5809 2.6674
C -0.4892 -0.0537 -2.6422
H -2.3444 1.7153 1.0645
H -0.5563 2.4098 2.9153
H 0.5415 0.2935 -2.6295
H 2.8082 1.5729 2.7519
H 1.1185 0.0929 1.8965
H -2.7588 -4.1028 -2.2420
H -0.4019 2.9955 -0.4105
C 0.5824 -2.2074 -1.9186
H 3.6625 1.4413 0.5372
H 0.1115 1.1286 3.9242
H -0.7288 -5.3034 -1.4893